# Conformers, computed (isolated molecules, atoms numbered as in the SMILES, hydrogens last, machine-learned potential, ±0.004 eV)

## O[C@@H]1C[C@H]2CCC[C@@H]1C2

conformer	shape	energy above the lowest (eV)
1	H10-O1-C2-C3 179°; C3 on C4 axial; C2 on C8 axial	0.000
2	H10-O1-C2-C3 59°; C3 on C4 axial; C2 on C8 axial	0.038
3	H10-O1-C2-C3 177°	0.229
4	H10-O1-C2-C3 51°	0.278

## OC[C@@H]1C[C@H]2CCC[C@@H]1C2

conformer	shape	energy above the lowest (eV)
1	H11-O1-C2-C3 61°; O1-C2-C3-C4 -178°; C4 on C5 axial; C3 on C9 axial	0.000
2	H11-O1-C2-C3 -178°; O1-C2-C3-C4 -176°; C4 on C5 axial; C3 on C9 axial	0.004
3	H11-O1-C2-C3 -178°; O1-C2-C3-C4 62°; C4 on C5 axial; C3 on C9 axial	0.032
4	H11-O1-C2-C3 -68°; O1-C2-C3-C4 65°; C4 on C5 axial; C3 on C9 axial	0.050
5	H11-O1-C2-C3 61°; O1-C2-C3-C4 -179°	0.249